# Conformers (calculated, gas phase, atoms numbered as in the SMILES, hydrogens last, machine-learned potential, ±0.1 kcal/mol)

## CS(=O)(=O)NCCl

conformer: shape | energy above the lowest (kcal/mol)
1: C1-S2-N5-C6 77°; S2-N5-C6-Cl7 -84° | 0.00
2: C1-S2-N5-C6 -115°; S2-N5-C6-Cl7 -82° | 2.26

13
CS(=O)(=O)NCCl conformer 1, 0.00 kcal/mol
C -0.4943 0.7975 -1.4445
S 0.9465 0.3186 -0.5492
O 1.8269 1.4371 -0.5116
O 1.3527 -0.9573 -1.0369
N 0.4798 0.0812 1.0084
C -0.2124 -1.0855 1.4135
Cl -2.0081 -1.0223 1.1430
H -1.2292 0.0009 -1.3853
H -0.8821 1.7212 -1.0256
H -0.1728 0.9513 -2.4717
H 0.3313 0.9307 1.5311
H 0.1532 -1.9351 0.8502
H -0.0915 -1.2384 2.4786

13
CS(=O)(=O)NCCl conformer 2, 2.26 kcal/mol
C -1.8067 0.1961 0.7198
S -0.0583 0.2246 0.9264
O 0.3487 -1.0737 1.3526
O 0.2715 1.4043 1.6559
N 0.4893 0.4430 -0.6200
C 1.2532 -0.5820 -1.2561
Cl 2.9971 -0.5560 -0.8191
H -2.1243 1.1357 0.2790
H -2.0729 -0.6459 0.0886
H -2.2302 0.0780 1.7139
H 0.8432 1.3814 -0.7443
H 0.8735 -1.5534 -0.9655
H 1.2160 -0.4521 -2.3312

## NC(=O)CBc1ccco1

1: H11-N1-C2-O3 9°; N1-C2-C4-B5 81°; C2-C4-B5-C6 -85°; C4-B5-C6-C7 178° | 0.00
2: H11-N1-C2-O3 -173°; N1-C2-C4-B5 -95°; C2-C4-B5-C6 -16°; C4-B5-C6-C7 -6° | 0.24
3: H11-N1-C2-O3 -164°; N1-C2-C4-B5 -72°; C2-C4-B5-C6 -137°; C4-B5-C6-C7 -179° | 0.68
4: H11-N1-C2-O3 -8°; N1-C2-C4-B5 -94°; C2-C4-B5-C6 -176°; C4-B5-C6-C7 -179° | 0.92
5: H11-N1-C2-O3 -12°; N1-C2-C4-B5 -76°; C2-C4-B5-C6 -115°; C4-B5-C6-C7 2° | 1.08

18
NC(=O)CBc1ccco1 conformer 1, 0.00 kcal/mol
N 0.2092 -1.5033 1.8804
C -0.9831 -1.8526 1.3199
O -1.3793 -2.9995 1.2906
C -1.7706 -0.6897 0.7327
B -1.1876 -0.3567 -0.6906
C 0.0092 0.5671 -0.8607
C 0.7134 0.9698 -1.9682
C 1.7485 1.8387 -1.5354
C 1.6160 1.9161 -0.1831
O 0.5850 1.1676 0.2507
H 0.8229 -2.2468 2.1594
H 0.5867 -0.5849 1.7356
H -2.8074 -1.0085 0.6867
H -1.6740 0.1693 1.3983
H -1.6367 -0.8418 -1.6798
H 0.4952 0.6624 -2.9762
H 2.4886 2.3407 -2.1320
H 2.1640 2.4518 0.5715

18
NC(=O)CBc1ccco1 conformer 2, 0.24 kcal/mol
N 2.5845 -0.6739 -0.8247
C 1.3735 -1.2960 -0.8664
O 1.1178 -2.2415 -0.1416
C 0.3912 -0.7171 -1.8453
B -0.6329 0.3432 -1.2820
C -0.9412 0.5650 0.1850
C -0.5842 -0.0569 1.3625
C -1.2429 0.6153 2.4197
C -1.9631 1.6112 1.8279
O -1.8088 1.6033 0.4986
H 2.7579 0.1667 -1.3400
H 3.2326 -0.9515 -0.1110
H 0.9020 -0.2937 -2.7126
H -0.2200 -1.5422 -2.2253
H -1.2223 1.0111 -2.0736
H 0.0620 -0.9154 1.4309
H -1.1979 0.3985 3.4718
H -2.6081 2.3740 2.2262

18
NC(=O)CBc1ccco1 conformer 3, 0.68 kcal/mol
N 0.5545 -3.3918 -0.7220
C 1.2647 -2.2341 -0.8863
O 2.0217 -2.0717 -1.8216
C 1.0524 -1.1875 0.1829
B -0.3512 -0.4906 0.1047
C -0.5370 1.0013 0.2836
C -1.6634 1.7913 0.2748
C -1.2521 3.1320 0.4738
C 0.1054 3.0784 0.5929
O 0.5582 1.8212 0.4843
H -0.2297 -3.4073 -0.0975
H 0.5371 -4.0200 -1.5052
H 1.8775 -0.4820 0.1393
H 1.0808 -1.6839 1.1616
H -1.3406 -1.1368 -0.0710
H -2.6664 1.4267 0.1356
H -1.8617 4.0160 0.5207
H 0.8497 3.8386 0.7494

18
NC(=O)CBc1ccco1 conformer 4, 0.92 kcal/mol
N 0.1079 3.5121 0.5776
C -0.9126 2.6095 0.4976
O -2.0408 2.9438 0.1914
C -0.5372 1.1830 0.7846
B -0.1769 0.3684 -0.5121
C 0.1401 -1.1141 -0.4453
C 0.4853 -2.0212 -1.4185
C 0.6697 -3.2790 -0.7910
C 0.4242 -3.0621 0.5316
O 0.1065 -1.7791 0.7673
H -0.0670 4.4446 0.2514
H 1.0546 3.2162 0.7109
H 0.2939 1.1124 1.4934
H -1.3892 0.6984 1.2659
H -0.1265 0.8835 -1.5852
H 0.5883 -1.7889 -2.4644
H 0.9411 -4.2157 -1.2431
H 0.4387 -3.7120 1.3881

## Cc1ccc(CC(=O)OCO)cc1

1: C4-C5-C6-C7 -97°; C5-C6-C7-O8 -98°; C6-C7-O9-C10 -174°; C7-O9-C10-O11 -69°; O9-C10-O11-H23 73°; hydrogen bond O11-H···O8 2.21 Å | 0.00
2: C4-C5-C6-C7 -105°; C5-C6-C7-O8 -92°; C6-C7-O9-C10 -177°; C7-O9-C10-O11 67°; O9-C10-O11-H23 -73°; hydrogen bond O11-H···O8 2.20 Å | 0.20
3: C4-C5-C6-C7 -103°; C5-C6-C7-O8 -93°; C6-C7-O9-C10 -178°; C7-O9-C10-O11 67°; O9-C10-O11-H23 -73°; hydrogen bond O11-H···O8 2.20 Å | 0.21
4: C4-C5-C6-C7 -87°; C5-C6-C7-O8 0°; C6-C7-O9-C10 179°; C7-O9-C10-O11 67°; O9-C10-O11-H23 -73°; hydrogen bond O11-H···O8 2.20 Å | 0.63
5: C4-C5-C6-C7 -98°; C5-C6-C7-O8 -100°; C6-C7-O9-C10 -175°; C7-O9-C10-O11 178°; O9-C10-O11-H23 -69° | 3.54

## COc1c(O)cc(O)c(CN)c1OC

1: C1-O2-C3-C4 -109°; C3-C4-O5-H18 -4°; C6-C7-O8-H20 159°; C7-C9-C10-N11 49°; C9-C10-N11-H23 -175°; hydrogen bond O8-H···N11 1.85 Å | 0.00
2: C1-O2-C3-C4 -80°; C3-C4-O5-H18 -15°; C6-C7-O8-H20 161°; C7-C9-C10-N11 48°; C9-C10-N11-H23 -175°; hydrogen bond O8-H···N11 1.83 Å | 3.68
3: C1-O2-C3-C4 -112°; C3-C4-O5-H18 -4°; C6-C7-O8-H20 3°; C7-C9-C10-N11 -82°; C9-C10-N11-H23 178° | 4.79
4: C1-O2-C3-C4 -110°; C3-C4-O5-H18 -4°; C6-C7-O8-H20 -2°; C7-C9-C10-N11 76°; C9-C10-N11-H23 57° | 4.83
5: C1-O2-C3-C4 -109°; C3-C4-O5-H18 -4°; C6-C7-O8-H20 3°; C7-C9-C10-N11 -70°; C9-C10-N11-H23 59° | 5.06

## CO[C@H]1CCC[C@H]2CO[C@H]3O[C@@H](S(C)(=O)=O)N[C@H]3[C@H]21

1: C1-O2-C3-C4 66°; O11-C12-S13-C14 -8°; O2 on C3 equatorial; C8 on C7 equatorial; C18 on C19 axial; C6 on C7 axial; O11 on C10 equatorial; N17 on C18 axial; C3 on C19 equatorial; hydrogen bond N17-H···O16 2.08 Å | 0.00
2: C1-O2-C3-C4 75°; O11-C12-S13-C14 -57° | 1.28
3: C1-O2-C3-C4 71°; O11-C12-S13-C14 -164°; O2 on C3 equatorial; C8 on C7 equatorial; C18 on C19 axial; C6 on C7 axial; O11 on C10 equatorial; N17 on C18 axial; C3 on C19 equatorial; hydrogen bond N17-H···O15 2.23 Å | 2.99
4: C1-O2-C3-C4 66°; O11-C12-S13-C14 -56°; hydrogen bond N17-H···O2 2.20 Å | 3.60
5: C1-O2-C3-C4 67°; O11-C12-S13-C14 55°; hydrogen bond N17-H···O2 2.20 Å | 3.84

## CO[C@H]1CCC[C@H]2CO[C@@H]3O[C@@H](S(C)(=O)=O)N[C@@H]3[C@@H]21

1: C1-O2-C3-C4 73°; O11-C12-S13-C14 -62° | 0.00
2: C1-O2-C3-C4 73°; O11-C12-S13-C14 -58°; O2 on C3 equatorial; C8 on C7 equatorial; C18 on C19 equatorial; C6 on C7 equatorial; O11 on C10 equatorial; N17 on C18 axial; C3 on C19 equatorial | 0.44
3: C1-O2-C3-C4 -62°; O11-C12-S13-C14 -62° | 1.63
4: C1-O2-C3-C4 72°; O11-C12-S13-C14 43°; O2 on C3 equatorial; C8 on C7 equatorial; C18 on C19 equatorial; C6 on C7 equatorial; O11 on C10 equatorial; N17 on C18 axial; C3 on C19 equatorial | 1.81
5: C1-O2-C3-C4 -59°; O11-C12-S13-C14 -57°; O2 on C3 equatorial; C8 on C7 equatorial; C18 on C19 equatorial; C6 on C7 equatorial; O11 on C10 equatorial; N17 on C18 axial; C3 on C19 equatorial | 2.03